## Bonds broken and formed (computed, gas phase, 298.15 K, bond dissociation enthalpies in kcal/mol, ±0.5 kcal/mol)

CSc1nccc(Cl)n1 + BrBr -> CSc1ncc(Br)c(Cl)n1 + Br
Broken: C-H in CSc1nccc(Cl)n1 116.6, Br-Br in BrBr 46.0
Formed: C-Br in CSc1ncc(Br)c(Cl)n1 82.5, H-Br in Br 87.2
ΔH = 162.6 - 169.7 = -7.1 kcal/mol